Geometry, calculated (isolated molecules, Å, at the energy minimum):

20
C9H8N2O
C 0.171 1.835 3.135
H 0.997 -0.710 2.762
C 0.589 -0.222 1.891
C 0.124 1.077 1.916
H -0.162 -2.926 -0.912
C -1.031 0.798 -2.801
C -0.427 0.894 -0.405
N 0.204 2.454 4.112
C -0.964 1.464 -1.646
C -0.396 1.657 0.751
O 0.961 -2.163 0.660
C 0.872 -2.863 -0.580
H -0.678 -0.220 -2.870
H -0.764 2.671 0.758
H 1.461 -2.364 -1.346
H 1.268 -3.852 -0.376
H -1.319 2.485 -1.583
C 0.507 -0.901 0.663
H -1.437 1.264 -3.686
N 0.024 -0.378 -0.442
SMILES: C=Cc1cc(C#N)cc(OC)n1

26
C9H13NO3
N 1.539 -1.376 0.185
H 0.839 -1.881 -1.788
C -1.294 0.347 -1.506
C 0.721 -1.252 -0.925
C 3.112 -0.592 4.023
H 3.468 0.433 4.066
H -2.560 0.669 0.230
C -1.381 -0.364 -2.854
C -2.609 0.176 -0.740
O 1.089 0.753 3.022
C -1.014 1.837 -1.722
O 0.061 0.253 0.526
C -0.180 -0.257 -0.717
C 1.101 -0.469 0.996
O 2.604 -0.886 2.716
H -0.940 2.361 -0.770
H 2.333 -0.731 4.769
H -0.456 -0.251 -3.419
H 3.925 -1.291 4.179
H -0.082 1.981 -2.268
H -2.191 0.068 -3.441
C 1.579 -0.119 2.352
H -2.830 -0.879 -0.580
H -1.824 2.283 -2.299
H -3.427 0.617 -1.310
H -1.584 -1.428 -2.727
SMILES: COC(=O)c1ncc(C(C)(C)C)o1

34
C15H18O
H 0.804 -1.065 3.548
H -3.199 -2.486 0.385
H 2.851 2.824 -0.047
C 2.926 0.705 -0.306
C 1.240 -1.121 1.493
C 2.133 -0.500 -0.791
C -1.521 -0.560 -0.643
H 0.709 3.091 0.832
H -1.357 3.200 0.160
C -1.667 -1.997 -1.054
H -0.459 -0.296 2.437
H 0.641 -1.885 -0.343
H 1.806 -0.342 -1.821
H -3.582 -0.197 -1.135
H 1.823 2.241 -1.344
C -2.602 1.595 -0.513
H -3.763 -2.393 -1.278
H -2.788 -3.779 -0.781
C 2.165 2.022 -0.328
H 2.181 -1.638 1.659
C -2.934 -2.712 -0.646
C -0.308 -0.013 -0.178
C -0.267 1.362 0.122
C 0.973 2.053 0.631
C 0.486 -0.811 2.547
H -3.475 2.219 -0.647
O -0.823 -2.568 -1.715
H 2.801 -1.365 -0.808
C -2.658 0.240 -0.785
H 3.276 0.522 0.714
C 0.900 -0.901 0.040
H 1.278 1.615 1.584
C -1.409 2.142 -0.063
H 3.820 0.799 -0.927
SMILES: C=C[C@@H]1CCCCc2cccc(C(C)=O)c21